Computed reaction thermochemistry (gas phase, 298.15 K, machine-learned potential, ±0.6 kcal/mol)

reaction                                     type                                               reaction enthalpy (kcal/mol)  Gibbs energy of reaction (kcal/mol)  log10 K
SC1CN(Br)CC1Cl + Cl = SC1CCN(Br)C1 + ClCl    reverse of the chlorination of a saturated carbon  29.1                          28.2                                 -20.6
SC1CC(Cl)N(Br)C1 + Cl = SC1CCN(Br)C1 + ClCl  reverse of the chlorination of a saturated carbon  33.2                          32.0                                 -23.5